Electron affinities of radicals (calculated, gas phase, 298.15 K, ±1.8 kJ/mol)

radical       anion          electron affinity (kJ/mol)
COC(=O)[CH]P  COC(=O)[CH-]P  197.6